Tautomers, computed (isolated molecules, 298.15 K, ±0.4 to 0.9 kcal/mol)

{"tautomer_a": "FC(F)c1cc(C=Cc2nnn[nH]2)ccn1", "tautomer_b": "FC(F)c1cc(C=Cc2nn[nH]n2)ccn1", "delta_h_a_to_b_kcal_per_mol": -2.5, "delta_g_a_to_b_kcal_per_mol": -2.3}
{"tautomer_a": "FC(F)c1cc(C=Cc2nnn[nH]2)ccn1", "tautomer_b": "FC(F)C1=CC(=CC=C2N=NN=N2)C=CN1", "delta_h_a_to_b_kcal_per_mol": 28.8, "delta_g_a_to_b_kcal_per_mol": 29.0}
{"tautomer_a": "FC(F)c1cc(C=Cc2nnn[nH]2)ccn1", "tautomer_b": "FC(F)c1cc(CC=C2N=NN=N2)ccn1", "delta_h_a_to_b_kcal_per_mol": 25.5, "delta_g_a_to_b_kcal_per_mol": 25.6}
{"tautomer_a": "FC(F)c1nccc2c(COc3nnc[nH]3)cccc12", "tautomer_b": "FC(F)c1nccc2c(COc3nc[nH]n3)cccc12", "delta_h_a_to_b_kcal_per_mol": -5.0, "delta_g_a_to_b_kcal_per_mol": -4.8}
{"tautomer_a": "FC(F)c1nccc2c(COc3nnc[nH]3)cccc12", "tautomer_b": "FC(F)c1nccc2c(COc3ncn[nH]3)cccc12", "delta_h_a_to_b_kcal_per_mol": -6.2, "delta_g_a_to_b_kcal_per_mol": -6.1}
{"tautomer_a": "FC(F)c1nnn[nH]1", "tautomer_b": "FC(F)c1nn[nH]n1", "delta_h_a_to_b_kcal_per_mol": -1.0, "delta_g_a_to_b_kcal_per_mol": -0.9}
{"tautomer_a": "FC(F)c1ocnc1SCc1nnn[nH]1", "tautomer_b": "FC(F)c1ocnc1SCc1nn[nH]n1", "delta_h_a_to_b_kcal_per_mol": 0.8, "delta_g_a_to_b_kcal_per_mol": 0.5}